## Isomers (calculated, gas phase, 298.15 K)

### C16H28N2O3 (±1.3 kJ/mol)

isomer,ΔH relative to the lowest isomer listed (kJ/mol)
CN[C@@H]1O[C@@H](OC)[C@@H]2[C@H]1CCN2C(=O)CC1CCCCC1,3.5
CN[C@@H]1O[C@@H](OC)[C@@H]2[C@@H]1CCN2C(=O)CC1CCCCC1,58.7
CN[C@@H]1O[C@@H](OC)[C@H]2[C@@H]1CCN2C(=O)CC1CCCCC1,0.0
CN[C@@H]1O[C@H](OC)[C@@H]2[C@H]1CCN2C(=O)CC1CCCCC1,9.0

### C3H6Cl2 (±1 kJ/mol)

isomer,ΔH relative to the lowest isomer listed (kJ/mol)
ClCCCCl,7.9
C[C@@H](Cl)CCl,0.0
CCC(Cl)Cl,12.9

### C6H9F3OS (±0.9 kJ/mol)

isomer,ΔH relative to the lowest isomer listed (kJ/mol)
FC(F)(F)[C@@H]1CCC[C@H](S)O1,5.2
FC(F)(F)[C@@H]1CCC[C@@H](S)O1,0.0

### C13H18 (±2 kJ/mol)

isomer,ΔH relative to the lowest isomer listed (kJ/mol)
C=CCc1cccc(C(C)(C)C)c1,24.3
C1=C[C@H](C2CC2)C=C[C@H]1C1CCC1,230.5
CC(C)(C)c1ccccc1C1CC1,74.1
CC(C)C/C=C/Cc1ccccc1,25.7
c1ccc(CCCC2CCC2)cc1,57.5
c1ccc(CCCCC2CC2)cc1,67.6
CC(C)(C)c1cccc(C2CC2)c1,47.1
C=C(C)[C@H]1C=C[C@@H](C2CCC2)C=C1,191.4
C=Cc1cccc(CCC(C)C)c1,17.7
Cc1cccc(/C=C/C(C)(C)C)c1,0.0
CC#C/C=C/C=C/C=C/C(C)(C)C,240.2
CC(C)(CC1CC1)c1ccccc1,59.8